Tautomeric equilibria (computed, isolated molecules, 298.15 K, from a machine-learned potential, ±0.6 kcal/mol)

tautomer A	tautomer B	ΔH (A to B) (kcal/mol)	ΔG (A to B) (kcal/mol)	B at equilibrium (%)
CC(=O)NN1CCC(N)CC1=O	CC(=O)NN1CCC(N)C=C1O	23.2	23.1	<1
CC(=O)NN1CCC(N)CC1=O	C=C(O)NN1CCC(N)CC1=O	23.0	23.4	<1
CC(=O)NN1CCC(N)CC1=O	C=C(O)NN1CCC(N)C=C1O	43.5	44.0	<1
CC(=O)NN1CCC(N)CC1=O	CC(O)=NN1CCC(N)C=C1O	27.8	27.9	<1
CC(=O)NN1CCC(O)CC1=O	CC(=O)NN1CCC(O)C=C1O	22.8	22.2	<1
CC(=O)NN1CCC(O)CC1=O	CC(O)=NN1CCC(O)C=C1O	27.3	27.0	<1
CC(=O)NN1CCC(O)CC1=O	C=C(O)NN1CCC(O)CC1=O	24.4	24.4	<1
CC(=O)NN1CCC(O)CC1=O	C=C(O)NN1CCC(O)C=C1O	43.8	43.1	<1
CC(=O)NN1CCC(OC(C)=O)CC1=O	C=C(O)NN1CCC(OC(=C)O)C=C1O	68.1	70.0	<1
CC(=O)NN1CCC(OC(C)=O)CC1=O	C=C(O)OC1CCN(NC(C)=O)C(=O)C1	26.9	27.5	<1
CC(=O)NN1CCC(OC(C)=O)CC1=O	C=C(O)OC1CCN(N=C(C)O)C(=O)C1	32.4	34.3	<1
CC(=O)NN1CCC(OC(C)=O)CC1=O	CC(=O)NN1CCC(OC(C)=O)C=C1O	21.2	21.9	<1
CC(=O)NN1CCC(S(C)(=O)=O)CC1=O	C=C(O)NN1CCC(S(C)(=O)=O)CC1=O	23.4	23.9	<1
CC(=O)NN1CCC(S(C)(=O)=O)CC1=O	CC(O)=NN1CCC(S(C)(=O)=O)CC1=O	5.7	6.8	<1
CC(=O)NN1CCC(S(C)(=O)=O)CC1=O	CC(=O)NN1CCC(S(C)(=O)=O)C=C1O	19.8	20.4	<1
CC(=O)NN1CCC(S(C)(=O)=O)CC1=O	CC(O)=NN1CCC(S(C)(=O)=O)C=C1O	25.5	26.4	<1
CC(=O)NN1CCC(S)CC1=O	CC(O)=NN1CCC(S)CC1=O	5.3	6.5	<1
CC(=O)NN1CCC(S)CC1=O	CC(=O)NN1CCC(S)C=C1O	21.8	22.2	<1
CC(=O)NN1CCC(S)CC1=O	CC(O)=NN1CCC(S)C=C1O	26.0	26.9	<1
CC(=O)NN1CCC(S)CC1=O	C=C(O)NN1CCC(S)CC1=O	22.8	23.9	<1
CC(=O)NN1CCC([N+](=O)[O-])CC1=O	C=C(O)NN1CCC([N+](=O)[O-])C=C1O	40.6	41.8	<1
CC(=O)NN1CCC([N+](=O)[O-])CC1=O	CC(O)=NN1CCC([N+](=O)[O-])CC1=O	6.3	7.4	<1
CC(=O)NN1CCC([N+](=O)[O-])CC1=O	CC(=O)NN1CCC(=[N+]([O-])O)CC1=O	11.8	11.4	<1
CC(=O)NN1CCC([N+](=O)[O-])CC1=O	C=C(O)NN1CCC(=[N+]([O-])O)CC1=O	35.0	35.8	<1